Conformers, computed (gas phase, atoms numbered as in the SMILES, hydrogens last, ±0.1 kcal/mol)

C#C/C=C/[C@H]1C[C@H]1[S@@](C)=O:

conformer	shape	ΔE (kcal/mol)
1	C3-C4-C5-C6 148°; C6-C7-S8-C9 -92°	0.00
2	C3-C4-C5-C6 152°; C6-C7-S8-C9 154°	0.45
3	C3-C4-C5-C6 22°; C6-C7-S8-C9 159°	2.30

C#C/C=C/[C@H]1C[C@@H]1[S@](C)=O:

conformer	shape	ΔE (kcal/mol)
1	C3-C4-C5-C6 146°; C6-C7-S8-C9 81°	0.00
2	C3-C4-C5-C6 19°; C6-C7-S8-C9 80°	1.06
3	C3-C4-C5-C6 -92°; C6-C7-S8-C9 78°	1.38
4	C3-C4-C5-C6 20°; C6-C7-S8-C9 -159°	2.64
5	C3-C4-C5-C6 -89°; C6-C7-S8-C9 -159°	2.70

CC(=O)C#Cc1sncc1C#N:

conformer	shape	ΔE (kcal/mol)
1	differs in other angles	0.00
2	differs in other angles	1.19